Calculated conformers (gas phase, atoms numbered as in the SMILES, hydrogens last, ±0.1 kcal/mol):

CN(C)[C@@H]1CCC[C@](C(F)F)(C(C)(C)C)CCC1:

conformer	shape	energy above the lowest (kcal/mol)
1	C1-N2-C4-C5 -71°; C7-C8-C9-F10 65°; C7-C8-C12-C13 -44°	0.00
2	C1-N2-C4-C5 70°; C7-C8-C9-F10 -39°; C7-C8-C12-C13 -45°	0.69
3	C1-N2-C4-C5 -166°; C7-C8-C9-F10 -58°; C7-C8-C12-C13 -80°	0.78
4	C1-N2-C4-C5 -163°; C7-C8-C9-F10 -171°; C7-C8-C12-C13 76°	1.86
5	C1-N2-C4-C5 -177°; C7-C8-C9-F10 174°; C7-C8-C12-C13 -77°	1.99

CN(C)[C@H]1CCC[C@H]([C@H](O)c2ccccc2S[C@H]2CCCS2)C1:

conformer	shape	energy above the lowest (kcal/mol)
1	C1-N2-C4-C5 52°; C7-C8-C9-O10 -178°; C8-C9-O10-H39 -56°; C8-C9-C11-C12 -103°; C15-C16-S17-C18 58°	0.00
2	C1-N2-C4-C5 60°; C7-C8-C9-O10 66°; C8-C9-O10-H39 -160°; C8-C9-C11-C12 -93°; C15-C16-S17-C18 -71°; N2 on C4 axial; C9 on C8 equatorial	0.23
3	C1-N2-C4-C5 -178°; C7-C8-C9-O10 179°; C8-C9-O10-H39 -168°; C8-C9-C11-C12 51°; C15-C16-S17-C18 121°	2.48
4	C1-N2-C4-C5 -52°; C7-C8-C9-O10 69°; C8-C9-O10-H39 -76°; C8-C9-C11-C12 -91°; C15-C16-S17-C18 -75°; N2 on C4 axial; C9 on C8 equatorial	3.15
5	C1-N2-C4-C5 -48°; C7-C8-C9-O10 -179°; C8-C9-O10-H39 56°; C8-C9-C11-C12 75°; C15-C16-S17-C18 81°	3.71

CN(C)[C@H]1CCC[C@H]([C@@H](O)c2ccccc2S[C@H]2CCCS2)C1:

conformer	shape	energy above the lowest (kcal/mol)
1	C1-N2-C4-C5 -176°; C7-C8-C9-O10 58°; C8-C9-O10-H39 -57°; C8-C9-C11-C12 -68°; C15-C16-S17-C18 -107°; N2 on C4 axial; C9 on C8 equatorial	0.00
2	C1-N2-C4-C5 -178°; C7-C8-C9-O10 55°; C8-C9-O10-H39 67°; C8-C9-C11-C12 -62°; C15-C16-S17-C18 -83°; N2 on C4 axial; C9 on C8 equatorial	1.23
3	C1-N2-C4-C5 160°; C7-C8-C9-O10 64°; C8-C9-O10-H39 -57°; C8-C9-C11-C12 -58°; C15-C16-S17-C18 -109°; N2 on C4 equatorial; C9 on C8 axial	1.24
4	C1-N2-C4-C5 176°; C7-C8-C9-O10 60°; C8-C9-O10-H39 -179°; C8-C9-C11-C12 -64°; C15-C16-S17-C18 -83°; N2 on C4 equatorial; C9 on C8 axial	2.05
5	C1-N2-C4-C5 162°; C7-C8-C9-O10 -64°; C8-C9-O10-H39 -171°; C8-C9-C11-C12 -94°; C15-C16-S17-C18 -81°; N2 on C4 equatorial; C9 on C8 axial	2.72